# Conformers, calculated (gas phase, atoms numbered as in the SMILES, hydrogens last, ±0.1 kcal/mol)

## C[P@@](C#C[C@@]12CCN[C@H]1O[C@@H]([N+](=O)[O-])CC2)C/C=N\O

| conformer | shape | energy above the lowest (kcal/mol) |
| --- | --- | --- |
| 1 | O10-C11-N12-O13 11°; C1-P2-C17-C18 -159°; P2-C17-C18-N19 103°; C18-N19-O20-H38 -173°; C4 on C5 axial; C6 on C5 equatorial; N8 on C9 equatorial; N12 on C11 equatorial; hydrogen bond O20-H···O13 1.96 Å | 0.00 |
| 2 | O10-C11-N12-O13 33°; C1-P2-C17-C18 -54°; P2-C17-C18-N19 96°; C18-N19-O20-H38 176°; C4 on C5 axial; C6 on C5 equatorial; N8 on C9 equatorial; N12 on C11 equatorial | 0.59 |
| 3 | O10-C11-N12-O13 -149°; C1-P2-C17-C18 -52°; P2-C17-C18-N19 96°; C18-N19-O20-H38 176°; C4 on C5 axial; C6 on C5 equatorial; N8 on C9 equatorial; N12 on C11 equatorial | 0.60 |
| 4 | O10-C11-N12-O13 -160°; C1-P2-C17-C18 -54°; P2-C17-C18-N19 -111°; C18-N19-O20-H38 -174°; C4 on C5 axial; C6 on C5 equatorial; N8 on C9 equatorial; N12 on C11 equatorial; hydrogen bond N8-H···O20 2.22 Å | 2.30 |
| 5 | O10-C11-N12-O13 25°; C1-P2-C17-C18 -50°; P2-C17-C18-N19 99°; C18-N19-O20-H38 178°; C4 on C5 axial; C6 on C5 equatorial; N8 on C9 equatorial; N12 on C11 equatorial | 3.54 |

## C[P@@](C#Cc1noc(C(=O)O)n1)C/C=C\C(F)(F)F

| conformer | shape | energy above the lowest (kcal/mol) |
| --- | --- | --- |
| 1 | O7-C8-C9-O10 0°; C8-C9-O11-H23 0°; C1-P2-C13-C14 80°; P2-C13-C14-C15 -119°; C14-C15-C16-F17 179°; hydrogen bond O11-H···N12 2.19 Å | 0.00 |
| 2 | O7-C8-C9-O10 1°; C8-C9-O11-H23 0°; C1-P2-C13-C14 -169°; P2-C13-C14-C15 106°; C14-C15-C16-F17 2°; hydrogen bond O11-H···N12 2.18 Å | 0.09 |
| 3 | O7-C8-C9-O10 0°; C8-C9-O11-H23 180°; C1-P2-C13-C14 80°; P2-C13-C14-C15 -119°; C14-C15-C16-F17 179° | 0.35 |
| 4 | O7-C8-C9-O10 0°; C8-C9-O11-H23 180°; C1-P2-C13-C14 -171°; P2-C13-C14-C15 106°; C14-C15-C16-F17 4° | 0.55 |
| 5 | O7-C8-C9-O10 0°; C8-C9-O11-H23 0°; C1-P2-C13-C14 78°; P2-C13-C14-C15 -109°; C14-C15-C16-F17 132°; hydrogen bond O11-H···N12 2.18 Å | 0.61 |

## C[P@@](C#Cc1ocnc1OCC(F)(F)F)CS

| conformer | shape | energy above the lowest (kcal/mol) |
| --- | --- | --- |
| 1 | N8-C9-O10-C11 -23°; C9-O10-C11-C12 -91°; O10-C11-C12-F13 179°; C1-P2-C16-S17 -50°; P2-C16-S17-H26 -56° | 0.00 |
| 2 | N8-C9-O10-C11 -1°; C9-O10-C11-C12 -179°; O10-C11-C12-F13 61°; C1-P2-C16-S17 73°; P2-C16-S17-H26 57° | 0.32 |
| 3 | N8-C9-O10-C11 0°; C9-O10-C11-C12 178°; O10-C11-C12-F13 61°; C1-P2-C16-S17 73°; P2-C16-S17-H26 57° | 0.67 |
| 4 | N8-C9-O10-C11 -22°; C9-O10-C11-C12 -91°; O10-C11-C12-F13 -60°; C1-P2-C16-S17 -50°; P2-C16-S17-H26 -54° | 0.67 |
| 5 | N8-C9-O10-C11 -1°; C9-O10-C11-C12 180°; O10-C11-C12-F13 -61°; C1-P2-C16-S17 -49°; P2-C16-S17-H26 -54° | 0.82 |

## C[P@@]([C@@H](Cl)S(C)(=O)=O)[C@]1(/C=N/O)CCNC1

| conformer | shape | energy above the lowest (kcal/mol) |
| --- | --- | --- |
| 1 | C1-P2-C3-Cl4 157°; P2-C3-S5-C6 -64°; C1-P2-C9-C10 -63°; P2-C9-C10-N11 100°; C10-N11-O12-H25 -179° | 0.00 |
| 2 | C1-P2-C3-Cl4 161°; P2-C3-S5-C6 -64°; C1-P2-C9-C10 -61°; P2-C9-C10-N11 -128°; C10-N11-O12-H25 -178° | 1.07 |
| 3 | C1-P2-C3-Cl4 -137°; P2-C3-S5-C6 -175°; C1-P2-C9-C10 79°; P2-C9-C10-N11 -109°; C10-N11-O12-H25 179° | 1.40 |
| 4 | C1-P2-C3-Cl4 168°; P2-C3-S5-C6 -63°; C1-P2-C9-C10 -51°; P2-C9-C10-N11 -101°; C10-N11-O12-H25 179° | 1.86 |
| 5 | C1-P2-C3-Cl4 168°; P2-C3-S5-C6 -62°; C1-P2-C9-C10 -53°; P2-C9-C10-N11 -96°; C10-N11-O12-H25 178° | 2.26 |